# Bond dissociation enthalpies, calculated (gas phase, 298.15 K, some bonds left out, from a machine-learned potential, ±2 kJ/mol)

## C1=NC1C1CCC1

bond	radicals formed	bond dissociation enthalpy (kJ/mol)
C-H	C1=N[C]1C1CCC1 + [H] (hydrogen atom)	422
C-H	[CH]1CCC1C1C=N1 + [H] (hydrogen atom)	421
C-H	[CH]1CC(C2C=N2)C1 + [H] (hydrogen atom)	420
C-H	[C]1=NC1C1CCC1 + [H] (hydrogen atom)	408
C-C	[CH]1C=N1 + [CH]1CCC1	398

## CC(C)C1CC(Br)N1

bond	radicals formed	bond dissociation enthalpy (kJ/mol)
C-H	[CH2]C(C)C1CC(Br)N1 + [H] (hydrogen atom)	427
C-H	CC(C)C1[CH]C(Br)N1 + [H] (hydrogen atom)	421
N-H	CC(C)C1CC(Br)[N]1 + [H] (hydrogen atom)	413
C-H	C[C](C)C1CC(Br)N1 + [H] (hydrogen atom)	406
C-H	CC(C)[C]1CC(Br)N1 + [H] (hydrogen atom)	402
C-H	CC(C)C1C[C](Br)N1 + [H] (hydrogen atom)	398
C-C	[CH3] (methyl radical) + C[CH]C1CC(Br)N1	371
C-C	C[CH]C (isopropyl radical) + BrC1C[CH]N1	368
C-Br	CC(C)C1C[CH]N1 + [Br] (bromine atom)	298

## O=[N+]([O-])COS(=O)(=O)O

bond	radicals formed	bond dissociation enthalpy (kJ/mol)
O-H	[O]S(=O)(=O)OC[N+](=O)[O-] + [H] (hydrogen atom)	478
C-H	O=[N+]([O-])[CH]OS(=O)(=O)O + [H] (hydrogen atom)	411
O-S	O=[N+]([O-])CO[S](=O)=O + [OH] (hydroxyl radical)	399
C-O	[CH2][N+](=O)[O-] + [O]S(=O)(=O)O	369
O-S	[O]C[N+](=O)[O-] + O=[S](=O)O	349
C-N	O=[N+][O-] + [CH2]OS(=O)(=O)O	255

## C#CCSCNC(C)=O

bond	radicals formed	bond dissociation enthalpy (kJ/mol)
C-H	[C]#CCSCNC(C)=O + [H] (hydrogen atom)	556
C-C	[C]#C + [CH2]SCNC(C)=O	490
C-H	C#CCSCNC([CH2])=O + [H] (hydrogen atom)	413
C-N	C#CCSC[NH] + C[C]=O (acetyl radical)	404
C-H	C#CCS[CH]NC(C)=O + [H] (hydrogen atom)	379
C-N	C#CCS[CH2] + CC([NH])=O	376
C-C	C#CCSCN[C]=O + [CH3] (methyl radical)	373
C-H	C#C[CH]SCNC(C)=O + [H] (hydrogen atom)	352
C-S	C#CC[S] + [CH2]NC(C)=O	293
C-S	C#C[CH2] + CC(=O)NC[S]	264

## NC1COCNC1NO

bond	radicals formed	bond dissociation enthalpy (kJ/mol)
N-H	[NH]C1COCNC1NO + [H] (hydrogen atom)	422
N-H	NC1COC[N]C1NO + [H] (hydrogen atom)	416
C-H	NC1CO[CH]NC1NO + [H] (hydrogen atom)	404
C-H	NC1[CH]OCNC1NO + [H] (hydrogen atom)	402
C-H	NC1COCN[C]1NO + [H] (hydrogen atom)	393
C-H	N[C]1COCNC1NO + [H] (hydrogen atom)	389
C-N	[NH2] (amino radical) + ONC1[CH]COCN1	378
N-H	NC1COCNC1[N]O + [H] (hydrogen atom)	350
O-H	NC1COCNC1N[O] + [H] (hydrogen atom)	321
C-N	NC1[CH]NCOC1 + [NH]O	296
N-O	[NH]C1NCOCC1N + [OH] (hydroxyl radical)	268

## CC(=O)C(C)CCC=O

bond	radicals formed	bond dissociation enthalpy (kJ/mol)
C-H	[CH2]C(CCC=O)C(C)=O + [H] (hydrogen atom)	424
C-H	CC(=O)C(C)[CH]CC=O + [H] (hydrogen atom)	415
C-H	[CH2]C(=O)C(C)CCC=O + [H] (hydrogen atom)	401
C-H	CC(=O)C(C)C[CH]C=O + [H] (hydrogen atom)	383
C-H	C[C](CCC=O)C(C)=O + [H] (hydrogen atom)	375
C-H	CC(=O)C(C)CC[C]=O + [H] (hydrogen atom)	374
C-C	[CH2]CC(C)C(C)=O + [CH]=O (formyl radical)	354
C-C	[CH2]C(C)C(C)=O + [CH2]C=O	353
C-C	[CH3] (methyl radical) + CC([C]=O)CCC=O	353
C-C	C[C]=O (acetyl radical) + C[CH]CCC=O	345
C-C	CC(=O)[CH]CCC=O + [CH3] (methyl radical)	337
C-C	C[CH]C(C)=O + [CH2]CC=O	336

## CC(F)C(F)F

bond	radicals formed	bond dissociation enthalpy (kJ/mol)
C-F	CC(F)[CH]F + [F] (fluorine atom)	501
C-F	C[CH]C(F)F + [F] (fluorine atom)	473
C-H	[CH2]C(F)C(F)F + [H] (hydrogen atom)	434
C-H	CC(F)[C](F)F + [H] (hydrogen atom)	427
C-H	C[C](F)C(F)F + [H] (hydrogen atom)	415
C-C	[CH3] (methyl radical) + F[CH]C(F)F	396
C-C	C[CH]F + F[CH]F	392

## CC1CCC(S)C1

bond	radicals formed	bond dissociation enthalpy (kJ/mol)
C-H	[CH2]C1CCC(S)C1 + [H] (hydrogen atom)	425
C-H	CC1[CH]C(S)CC1 + [H] (hydrogen atom)	405
C-H	CC1[CH]CC(S)C1 + [H] (hydrogen atom)	405
C-H	CC1C[CH]C(S)C1 + [H] (hydrogen atom)	399
C-H	C[C]1CCC(S)C1 + [H] (hydrogen atom)	396
C-H	CC1CC[C](S)C1 + [H] (hydrogen atom)	379
S-H	CC1CCC([S])C1 + [H] (hydrogen atom)	365
C-C	[CH3] (methyl radical) + SC1C[CH]CC1	361
C-S	CC1C[CH]CC1 + [SH] (sulfanyl radical)	300